Geometry, calculated (isolated molecules, Å, at the energy minimum)

CCc1cccc(C(=O)OCC(C)(C)C)c1, C14H20O2:

Rotational constants (GHz): 1.372, 0.214, 0.197

36
C14H20O2
H -0.1793 0.6415 2.9012
C -0.4646 2.7026 2.2934
C 0.3118 -5.0140 -2.5180
H -0.7087 4.1820 3.8486
H 1.5393 -3.8834 -3.8819
H -0.8134 0.8649 -1.3890
H -0.3357 4.6618 1.3895
H 1.3001 1.4465 2.3683
C 0.9189 -2.0415 -1.1466
C -0.5714 -0.5743 -2.9700
H -2.1492 2.1793 1.0286
C 0.1395 3.6851 1.2938
O 0.0305 0.8418 0.8577
H -0.1591 -2.1691 -4.3430
C 0.2289 1.3550 2.1841
C -0.2366 3.2086 3.7156
C 0.3631 -0.8204 -0.7714
H -0.6205 -4.8654 -3.0620
C -0.3867 -0.0814 -1.6847
C 0.6044 -0.3465 0.6176
H 2.2275 -4.0585 -2.2779
H -2.4664 3.5047 2.1526
H 0.8276 3.3182 3.9292
C 0.7388 -2.5430 -2.4320
H 0.0759 -5.0429 -1.4548
H -2.4043 1.8420 2.7431
H 0.0027 3.3367 0.2711
C -1.9608 2.5455 2.0368
H 0.7245 -5.9806 -2.8038
O 1.2430 -0.9539 1.4423
C 1.2963 -3.8850 -2.8184
H -0.6633 2.5241 4.4502
H -1.1477 -0.0073 -3.6872
H 1.2090 3.8104 1.4709
C -0.0133 -1.7936 -3.3377
H 1.4991 -2.5899 -0.4163

Brc1ccc(Br)[nH]1, C4H3Br2N:

Rotational constants (GHz): 4.567, 0.391, 0.360

10
C4H3Br2N
H 1.4779 1.0576 -1.4471
Br 0.7781 -2.0667 -2.0222
N -0.5047 -0.9382 0.2095
C 0.1560 1.1844 0.3647
H 0.2616 2.1948 0.7153
C -0.6268 0.2166 0.9328
H -0.9642 -1.8080 0.4080
C 0.3612 -0.7071 -0.8240
Br -1.7304 0.2761 2.4283
C 0.7912 0.5904 -0.7651

C#CC[C@@H]1C=C[C@H](C2CC2)C=C1, C12H14:

Rotational constants (GHz): 2.346, 0.456, 0.422

26
C12H14
C -1.3657 -0.2058 1.3562
H 1.6416 1.6102 -3.5818
C 0.9020 0.9921 -0.2162
H 1.5633 1.8033 0.1176
C -1.5096 0.9777 0.4480
H -0.6926 2.3575 -0.8957
H 0.2326 -1.5494 2.0665
C 1.3642 0.6148 -1.6099
C -2.3502 -3.3776 2.6053
H -3.3318 -0.9228 0.8051
C 1.0520 -0.1654 0.7252
C 2.8260 0.6776 -1.9425
H 3.2357 -0.0750 -2.5980
H -2.5031 1.4034 0.3587
C 0.0481 -0.6993 1.4211
H 2.0461 -0.5890 0.8113
C -2.3229 -1.3286 0.8995
C -0.5047 1.5096 -0.2472
C 1.8728 1.6849 -2.5307
H -2.3594 -4.1922 3.2855
H -1.6849 0.0793 2.3650
H 1.9122 2.6934 -2.1438
C -2.3478 -2.4603 1.8230
H -2.0176 -1.6701 -0.0911
H 3.4961 1.0193 -1.1665
H 0.7974 -0.1877 -2.0646